# Proton affinities (computed, isolated molecules, 298.15 K, ±0.02 eV)

## CC1CNC1=O

{"ion_formed": "CC1CNC1=[OH+]", "atom": "O", "proton_affinity_ev": 9.001}

## CC1NC(=O)C1CF

{"ion_formed": "CC1NC(=[OH+])C1CF", "atom": "O", "proton_affinity_ev": 8.930}

## CC1NC(=O)C1F

{"ion_formed": "CC1NC(=[OH+])C1F", "atom": "O", "proton_affinity_ev": 8.733}

## CCC1CC(=O)N1

{"ion_formed": "CCC1CC(=[OH+])N1", "atom": "O", "proton_affinity_ev": 9.068}

## COC(=O)C1CC(=O)N1

{"ion_formed": "COC(=O)C1CC(=[OH+])N1", "atom": "O", "proton_affinity_ev": 8.852}
{"ion_formed": "COC(=[OH+])C1CC(=O)N1", "atom": "O", "proton_affinity_ev": 8.512}
{"ion_formed": "C[OH+]C(=O)C1CC(=O)N1", "atom": "O", "proton_affinity_ev": 7.699}

## COC(=O)C1CNC1=O

{"ion_formed": "COC(=O)C1CNC1=[OH+]", "atom": "O", "proton_affinity_ev": 8.954}
{"ion_formed": "COC(=[OH+])C1CNC1=O", "atom": "O", "proton_affinity_ev": 8.743}

## COC1CC(=O)N1

{"ion_formed": "COC1CC(=[OH+])N1", "atom": "O", "proton_affinity_ev": 8.939}
{"ion_formed": "C[OH+]C1CC(=O)N1", "atom": "O", "proton_affinity_ev": 8.084}

## COCC1NC(=O)C1N

{"ion_formed": "COCC1NC(=O)C1[NH3+]", "atom": "N", "proton_affinity_ev": 9.558}
{"ion_formed": "COCC1NC(=[OH+])C1N", "atom": "O", "proton_affinity_ev": 9.209}